Loss of water by substituent, computed (gas phase, 298.15 K, ±0.4 kcal/mol)

substituent: molecule; product; reaction enthalpy (kcal/mol)
- 2-furyl: NC(O)([SiH3])Cc1ccco1; NC([SiH3])=Cc1ccco1 + O; 3.3
- hydroxy: NC(O)([SiH3])CO; NC([SiH3])=CO + O; 3.4
- 4-chlorophenyl: NC(O)([SiH3])Cc1ccc(Cl)cc1; NC([SiH3])=Cc1ccc(Cl)cc1 + O; 5.4
- 4-methylphenyl: Cc1ccc(CC(N)(O)[SiH3])cc1; Cc1ccc(C=C(N)[SiH3])cc1 + O; 5.5
- methoxy: COCC(N)(O)[SiH3]; COC=C(N)[SiH3] + O; 5.9
- 4-aminophenyl: Nc1ccc(CC(N)(O)[SiH3])cc1; NC([SiH3])=Cc1ccc(N)cc1 + O; 6.0
- phenoxy: NC(O)([SiH3])COc1ccccc1; NC([SiH3])=COc1ccccc1 + O; 6.1
- acetoxy: CC(=O)OCC(N)(O)[SiH3]; CC(=O)OC=C(N)[SiH3] + O; 6.8
- H: CC(N)(O)[SiH3]; C=C(N)[SiH3] + O; 8.6